Enthalpies of homolysis, computed (gas phase, 298.15 K, from a machine-learned potential, ±0.5 kcal/mol)

CC(=O)c1ccc(C=O)cc1:

bond	radicals formed	enthalpy of homolysis (kcal/mol)
C-C	[CH3] + O=[C]c1ccc(C=O)cc1	85.6
C-H	CC(=O)c1ccc([C]=O)cc1 + [H]	91.2
C-H	[CH2]C(=O)c1ccc(C=O)cc1 + [H]	96.6
C-C	C[C]=O + O=Cc1cc[c]cc1	97.2
C-C	CC(=O)c1cc[c]cc1 + [CH]=O	98.4
C-H	CC(=O)c1[c]cc(C=O)cc1 + [H]	112.0
C-H	CC(=O)c1c[c]c(C=O)cc1 + [H]	113.3

CC(=O)c1ccc(C=[N+]=[N-])cc1:

bond	radicals formed	enthalpy of homolysis (kcal/mol)
C-C	[CH3] + [N-]=[N+]=Cc1ccc([C]=O)cc1	84.8
C-H	CC(=O)c1ccc([C]=[N+]=[N-])cc1 + [H]	95.2
C-H	[CH2]C(=O)c1ccc(C=[N+]=[N-])cc1 + [H]	96.7
C-C	C[C]=O + [N-]=[N+]=Cc1cc[c]cc1	99.3
C-C	CC(=O)c1cc[c]cc1 + [CH]=[N+]=[N-]	105.0
C-H	CC(=O)c1[c]cc(C=[N+]=[N-])cc1 + [H]	111.8
C-H	CC(=O)c1c[c]c(C=[N+]=[N-])cc1 + [H]	113.1

CC(=O)c1ccc(CN)cc1:

bond	radicals formed	enthalpy of homolysis (kcal/mol)
C-N	[CH2]c1ccc(C(C)=O)cc1 + [NH2]	72.3
C-H	CC(=O)c1ccc([CH]N)cc1 + [H]	78.1
C-C	[CH3] + NCc1ccc([C]=O)cc1	84.7
C-C	CC(=O)c1cc[c]cc1 + [CH2]N	95.6
C-H	[CH2]C(=O)c1ccc(CN)cc1 + [H]	96.6
C-C	C[C]=O + NCc1cc[c]cc1	98.3
N-H	CC(=O)c1ccc(C[NH])cc1 + [H]	99.9
C-H	CC(=O)c1[c]cc(CN)cc1 + [H]	111.4
C-H	CC(=O)c1c[c]c(CN)cc1 + [H]	112.5